A distorted molecule, calculated positions (Å) and forces (kcal/mol/Å, ±0.2). Atoms in the order of the SMILES, hydrogens last

# CC(C)(C)[C@H]1CC[C@H]1CF

Energy above the relaxed shape: 5.4 kcal/mol

atom x y z Fx Fy Fz
C1 0.901 1.178 1.638 -0.4 1.4 0.4
C2 -0.198 0.955 0.600 -5.0 -12.0 13.1
C3 -1.530 1.459 1.160 0.1 2.4 0.1
C4 0.124 1.759 -0.660 -0.1 -7.0 -0.7
C5 -0.380 -0.582 0.433 34.6 51.6 -116.3
C6 -1.327 -1.102 -0.709 -1.1 -5.5 18.2
C7 -0.418 -2.344 -0.809 0.6 1.0 -1.4
C8 0.739 -1.512 -0.196 -7.5 -5.4 14.9
C9 1.636 -1.033 -1.305 -3.0 4.9 2.7
F10 2.644 -0.201 -0.826 0.7 0.1 -0.4
H11 0.672 0.640 2.561 0.2 0.4 -0.1
H12 1.864 0.833 1.266 0.1 -0.1 0.0
H13 0.987 2.238 1.881 0.5 0.6 0.4
H14 -1.794 0.930 2.078 -0.1 0.3 0.3
H15 -1.470 2.524 1.388 -0.5 0.4 0.4
H16 -2.339 1.315 0.442 0.2 -0.1 -0.1
H17 -0.617 1.596 -1.442 -0.2 0.1 -0.4
H18 1.111 1.524 -1.052 0.2 0.2 -0.2
H19 0.114 2.823 -0.419 -0.4 -0.5 1.1
H20 -0.656 -0.983 1.316 -21.4 -31.0 68.3
H21 -2.365 -1.251 -0.420 -1.5 -2.1 -2.7
H22 -1.299 -0.518 -1.628 2.9 3.6 4.1
H23 -0.247 -2.768 -1.799 0.0 -0.3 -0.3
H24 -0.740 -3.136 -0.137 0.2 0.0 0.1
H25 1.350 -2.008 0.557 1.7 -2.8 -1.9
H26 2.128 -1.887 -1.773 -0.8 -0.4 0.8
H27 1.086 -0.481 -2.068 0.2 0.3 -0.3